**Deprotonation enthalpies of Nc1cccc(C(=O)NCC(F)(F)F)c1, calculated (gas phase, 298.15 K, from a machine-learned potential, ±0.6 kcal/mol)**

ion formed,atom,deprotonation enthalpy (kcal/mol)
Nc1cccc(C(=O)[N-]CC(F)(F)F)c1,N,343.1
[NH-]c1cccc(C(=O)NCC(F)(F)F)c1,N,356.9